**Computed bond strengths of C[Si](C)(C)C1(C=O)NOCC1NCCCc1c[nH]cc1F (gas phase, 298.15 K, machine-learned potential, ±0.03 eV)**

bond: radicals formed; bond dissociation enthalpy (eV)
- C-F: C[Si](C)(C)C1(C=O)NOCC1NCCCc1[c]c[nH]c1 + fluorine atom ([F]); 5.536
- C-H: C[Si](C)(C)C1(C=O)NOCC1NCCCc1c[nH][c]c1F + hydrogen atom ([H]); 5.274
- C-H: C[Si](C)(C)C1(C=O)NOCC1NCCCc1[c][nH]cc1F + hydrogen atom ([H]); 5.196
- C-C: [CH2]CCNC1CONC1(C=O)[Si](C)(C)C + Fc1[c]c[nH]c1; 4.905
- C-H: [CH2][Si](C)(C)C1(C=O)NOCC1NCCCc1c[nH]cc1F + hydrogen atom ([H]); 4.353
- C-H: C[Si](C)(C)C1(C=O)NOCC1NC[CH]Cc1c[nH]cc1F + hydrogen atom ([H]); 4.319
- C-H: C[Si](C)(C)C1(C=O)NO[CH]C1NCCCc1c[nH]cc1F + hydrogen atom ([H]); 4.077
- N-H: C[Si](C)(C)C1(C=O)NOCC1[N]CCCc1c[nH]cc1F + hydrogen atom ([H]); 4.035
- N-H: C[Si](C)(C)C1(C=O)NOCC1NCCCC1=C[N]C=C1F + hydrogen atom ([H]); 4.015
- C-Si: methyl radical ([CH3]) + C[Si](C)C1(C=O)NOCC1NCCCc1c[nH]cc1F; 3.986
- C-H: C[Si](C)(C)C1(C=O)NOC[C]1NCCCc1c[nH]cc1F + hydrogen atom ([H]); 3.970
- C-H: C[Si](C)(C)C1(C=O)NOCC1NCC[CH]c1c[nH]cc1F + hydrogen atom ([H]); 3.953
- C-H: C[Si](C)(C)C1([C]=O)NOCC1NCCCc1c[nH]cc1F + hydrogen atom ([H]); 3.953
- C-H: C[Si](C)(C)C1(C=O)NOCC1N[CH]CCc1c[nH]cc1F + hydrogen atom ([H]); 3.945
- C-N: C[Si](C)(C)C1(C=O)NOCC1[NH] + [CH2]CCc1c[nH]cc1F; 3.761
- C-C: [CH2]NC1CONC1(C=O)[Si](C)(C)C + [CH2]Cc1c[nH]cc1F; 3.734
- C-N: C[Si](C)(C)C1(C=O)[CH]CON1 + [NH]CCCc1c[nH]cc1F; 3.635
- C-C: [CH2]CNC1CONC1(C=O)[Si](C)(C)C + [CH2]c1c[nH]cc1F; 3.530
- N-H: C[Si](C)(C)C1(C=O)[N]OCC1NCCCc1c[nH]cc1F + hydrogen atom ([H]); 3.407
- C-C: C[Si](C)(C)[C]1NOCC1NCCCc1c[nH]cc1F + formyl radical ([CH]=O); 3.305
- C-Si: C[Si](C)C + O=C[C]1NOCC1NCCCc1c[nH]cc1F; 3.287